Calculated positions (Å), molecules relaxed and distorted. Atoms in the order of the SMILES, hydrogens last

N#CBCc1ccc(Cl)cc1:

1.803 eV higher:
Positions:
N1 1.539 2.110 2.856
C2 0.869 2.118 1.834
B3 0.050 2.142 0.680
C4 -1.334 1.390 0.608
C5 -0.671 0.090 -0.043
C6 -0.473 -0.016 -1.374
C7 0.195 -1.070 -1.934
C8 0.675 -2.101 -1.024
Cl9 1.508 -3.505 -1.715
C10 0.582 -1.905 0.295
C11 -0.052 -0.885 0.841
H12 0.406 2.731 -0.393
H13 -1.994 1.682 0.000
H14 -1.718 1.123 1.623
H15 -0.904 0.719 -1.953
H16 0.260 -1.261 -2.995
H17 1.070 -2.680 1.041
H18 -0.090 -0.668 1.904

Relaxed:
Positions:
N1 1.586 2.072 2.816
C2 0.932 2.099 1.859
B3 0.022 2.159 0.615
C4 -1.301 1.350 0.595
C5 -0.618 0.122 0.011
C6 -0.480 -0.023 -1.372
C7 0.169 -1.123 -1.914
C8 0.706 -2.079 -1.061
Cl9 1.514 -3.453 -1.727
C10 0.609 -1.946 0.319
C11 -0.043 -0.841 0.847
H12 0.409 2.751 -0.335
H13 -2.056 1.724 -0.089
H14 -1.733 1.126 1.565
H15 -0.901 0.726 -2.031
H16 0.261 -1.243 -2.984
H17 1.040 -2.695 0.964
H18 -0.113 -0.726 1.920

CC(=O)CC[C@](N)(O)C#N:

0.306 eV higher:
Positions:
C1 -0.093 1.026 2.887
C2 -0.455 0.871 1.465
O3 -1.643 0.876 1.115
C4 0.729 0.665 0.466
C5 0.282 0.497 -0.963
C6 -0.165 -0.937 -1.322
N7 -0.759 -0.840 -2.670
O8 -1.168 -1.366 -0.436
C9 0.947 -1.808 -1.211
N10 1.881 -2.484 -1.177
H11 0.657 1.858 3.056
H12 -0.974 1.227 3.485
H13 0.406 0.146 3.295
H14 1.374 1.511 0.627
H15 1.243 -0.240 0.841
H16 1.081 0.788 -1.625
H17 -0.564 1.164 -1.178
H18 -1.037 -1.798 -2.950
H19 -0.070 -0.536 -3.359
H20 -1.745 -0.653 -0.197

Relaxed:
Positions:
C1 -0.079 1.034 2.905
C2 -0.453 0.853 1.462
O3 -1.611 0.874 1.096
C4 0.695 0.648 0.495
C5 0.268 0.519 -0.958
C6 -0.200 -0.885 -1.343
N7 -0.744 -0.840 -2.684
O8 -1.162 -1.399 -0.469
C9 0.963 -1.819 -1.239
N10 1.901 -2.494 -1.201
H11 0.639 1.847 3.013
H12 -0.965 1.237 3.497
H13 0.405 0.127 3.268
H14 1.370 1.498 0.618
H15 1.265 -0.226 0.825
H16 1.095 0.794 -1.614
H17 -0.563 1.192 -1.169
H18 -1.050 -1.767 -2.955
H19 -0.049 -0.531 -3.352
H20 -1.724 -0.662 -0.197